**Computed electron affinities of radicals (isolated molecules, 298.15 K, ±0.02 eV)**

{"radical": "N[C](C(=O)O)C1CC1", "anion": "N[C-](C(=O)O)C1CC1", "electron_affinity_ev": 1.055}
{"radical": "C=C[C](C1CO1)S(C)=O", "anion": "C=C[C-](C1CO1)S(C)=O", "electron_affinity_ev": 1.813}
{"radical": "[CH2]S(=O)C(C=C)C1CO1", "anion": "C=CC(C1CO1)S([CH2-])=O", "electron_affinity_ev": 1.999}